**Electron affinities of radicals (computed, isolated molecules, 298.15 K, from a machine-learned potential, ±0.03 eV)**

radical: anion, electron affinity (eV)
- [CH2]S(=O)(=O)c1cccc(C(=O)CC#N)c1: [CH2-]S(=O)(=O)c1cccc(C(=O)CC#N)c1, 2.834
- CS(=O)(=O)c1cccc(C(=O)[CH]C#N)c1: CS(=O)(=O)c1cccc(C(=O)[CH-]C#N)c1, 3.331